## Conformers, computed (gas phase, atoms numbered as in the SMILES, hydrogens last, from a machine-learned potential, ±0.004 eV)

### ONc1cc(Br)nc(OC(F)(F)F)c1

| conformer | shape | relative energy (eV) |
| --- | --- | --- |
| 1 | H15-O1-N2-C3 121°; O1-N2-C3-C4 161°; N7-C8-O9-C10 1°; C8-O9-C10-F11 -62° | 0.000 |
| 2 | H15-O1-N2-C3 -121°; O1-N2-C3-C4 23°; N7-C8-O9-C10 1°; C8-O9-C10-F11 179° | 0.011 |
| 3 | H15-O1-N2-C3 -122°; O1-N2-C3-C4 -161°; N7-C8-O9-C10 178°; C8-O9-C10-F11 61° | 0.069 |
| 4 | H15-O1-N2-C3 -121°; O1-N2-C3-C4 22°; N7-C8-O9-C10 -178°; C8-O9-C10-F11 179° | 0.075 |

### ONc1cc(Br)nn1CNc1nnns1

| conformer | shape | relative energy (eV) |
| --- | --- | --- |
| 1 | H16-O1-N2-C3 -116°; O1-N2-C3-C4 -132°; N7-N8-C9-N10 -96°; N8-C9-N10-C11 -99°; C9-N10-C11-N12 -6°; hydrogen bond O1-H···N12 1.94 Å | 0.000 |
| 2 | H16-O1-N2-C3 -119°; O1-N2-C3-C4 7°; N7-N8-C9-N10 -71°; N8-C9-N10-C11 -71°; C9-N10-C11-N12 -13°; hydrogen bond N2-H···N12 2.12 Å | 0.008 |
| 3 | H16-O1-N2-C3 144°; O1-N2-C3-C4 116°; N7-N8-C9-N10 -87°; N8-C9-N10-C11 78°; C9-N10-C11-N12 -166° | 0.197 |
| 4 | H16-O1-N2-C3 -52°; O1-N2-C3-C4 106°; N7-N8-C9-N10 -99°; N8-C9-N10-C11 68°; C9-N10-C11-N12 -161°; hydrogen bond N10-H···O1 2.29 Å | 0.207 |
| 5 | H16-O1-N2-C3 -118°; O1-N2-C3-C4 9°; N7-N8-C9-N10 -120°; N8-C9-N10-C11 69°; C9-N10-C11-N12 159° | 0.238 |

### ONc1cc(C(F)(F)F)cc(B(O)O)c1O

| conformer | shape | relative energy (eV) |
| --- | --- | --- |
| 1 | H17-O1-N2-C3 -124°; O1-N2-C3-C4 29°; C4-C5-C6-F7 -64°; C10-C11-B12-O13 4°; C11-B12-O13-H21 1°; hydrogen bond O16-H···O14 1.80 Å | 0.000 |
| 2 | H17-O1-N2-C3 123°; O1-N2-C3-C4 -30°; C4-C5-C6-F7 164°; C10-C11-B12-O13 1°; C11-B12-O13-H21 0°; hydrogen bond O16-H···O14 1.80 Å | 0.003 |
| 3 | H17-O1-N2-C3 -124°; O1-N2-C3-C4 30°; C4-C5-C6-F7 160°; C10-C11-B12-O13 1°; C11-B12-O13-H21 -180°; hydrogen bond O16-H···O14 1.83 Å | 0.121 |

### ONc1cc(C(F)(F)F)cc2cnccc12

| conformer | shape | relative energy (eV) |
| --- | --- | --- |
| 1 | H17-O1-N2-C3 121°; O1-N2-C3-C4 -16°; C4-C5-C6-F7 180° | 0.000 |
| 2 | H17-O1-N2-C3 -133°; O1-N2-C3-C4 -113°; C4-C5-C6-F7 -57° | 0.094 |
| 3 | H17-O1-N2-C3 -56°; O1-N2-C3-C4 -16°; C4-C5-C6-F7 59° | 0.121 |
| 4 | H17-O1-N2-C3 -52°; O1-N2-C3-C4 120°; C4-C5-C6-F7 -58° | 0.160 |

### ONc1cc(C(F)F)cnn1

| conformer | shape | relative energy (eV) |
| --- | --- | --- |
| 1 | H12-O1-N2-C3 -126°; O1-N2-C3-C4 34°; C4-C5-C6-F7 21° | 0.000 |
| 2 | H12-O1-N2-C3 7°; O1-N2-C3-C4 170°; C4-C5-C6-F7 -131°; hydrogen bond O1-H···N11 1.90 Å | 0.066 |
| 3 | H12-O1-N2-C3 -64°; O1-N2-C3-C4 -33°; C4-C5-C6-F7 140° | 0.127 |

### ONc1cc([C@H](O)c2cccc3c2CCC3)c(F)nc1O

| conformer | shape | relative energy (eV) |
| --- | --- | --- |
| 1 | H22-O1-N2-C3 -124°; O1-N2-C3-C4 34°; C4-C5-C6-O7 9°; C5-C6-O7-H26 -170°; C5-C6-C8-C9 -125° | 0.000 |
| 2 | H22-O1-N2-C3 -124°; O1-N2-C3-C4 35°; C4-C5-C6-O7 17°; C5-C6-O7-H26 -172°; C5-C6-C8-C9 -115° | 0.000 |
| 3 | H22-O1-N2-C3 -124°; O1-N2-C3-C4 33°; C4-C5-C6-O7 19°; C5-C6-O7-H26 -165°; C5-C6-C8-C9 64° | 0.012 |
| 4 | H22-O1-N2-C3 -125°; O1-N2-C3-C4 32°; C4-C5-C6-O7 124°; C5-C6-O7-H26 61°; C5-C6-C8-C9 -106° | 0.038 |
| 5 | H22-O1-N2-C3 125°; O1-N2-C3-C4 -32°; C4-C5-C6-O7 20°; C5-C6-O7-H26 64°; C5-C6-C8-C9 -110° | 0.055 |